Heats of reaction, calculated (gas phase, 298.15 K, from a machine-learned potential, ±4 kJ/mol):

| reaction | type | reaction enthalpy (kJ/mol) |
| --- | --- | --- |
| CC(=O)NCOc1cccc(-c2ccccc2)c1 + ClCl = CC(=O)NCOc1cc(Cl)cc(-c2ccccc2)c1 + Cl | chlorination of the aromatic ring | -123.7 |
| CC(=O)NCOc1cccc(-c2ccccc2)c1 + ClCl = O=C(CCl)NCOc1cccc(-c2ccccc2)c1 + Cl | chlorination of a saturated carbon | -106.9 |
| CC(=O)NCOc1cccc(-c2ccccc2)c1 + ClCl = CC(=O)NCOc1ccc(Cl)c(-c2ccccc2)c1 + Cl | chlorination of the aromatic ring | -111.9 |
| CC(=O)NCOc1cccc(-c2ccccc2)c1 + O[N+](=O)[O-] = CC(=O)NCOc1ccc([N+](=O)[O-])c(-c2ccccc2)c1 + O | nitration of the aromatic ring with nitric acid | -110.3 |